# Electron affinities of radicals (computed, isolated molecules, 298.15 K, machine-learned potential, ±0.6 kcal/mol)

radical: anion | electron affinity (kcal/mol)
[CH2]C(=O)OCOc1cccc(CO)c1: [CH2-]C(=O)OCOc1cccc(CO)c1 | 51.2
C=C[CH]C(=O)C(C)=O: C=C[CH-]C(=O)C(C)=O | 52.1
[CH2]C(=O)C(=O)CC=C: C=CCC(=O)C([CH2-])=O | 55.8
CC(=O)OCOc1cccc(C[O])c1: CC(=O)OCOc1cccc(C[O-])c1 | 57.8
[CH2]C(=O)Nc1ccnc(C(=O)O)n1: [CH2-]C(=O)Nc1ccnc(C(=O)O)n1 | 62.5
COC(=O)[CH]C(=O)NCc1ccccc1: COC(=O)[CH-]C(=O)NCc1ccccc1 | 64.1
O=C(O)[C](O)C(=O)CO: O=C(O)[C-](O)C(=O)CO | 67.4
C=CCC=CC(=O)[CH]C=O: C=CCC=CC(=O)[CH-]C=O | 68.8
COC(=O)CC(=O)[N]Cc1ccccc1: COC(=O)CC(=O)[N-]Cc1ccccc1 | 72.1
CC(=O)Nc1ccnc(C([O])=O)n1: CC(=O)Nc1ccnc(C(=O)[O-])n1 | 82.4
CC(=O)[N]c1ccnc(C(=O)O)n1: CC(=O)[N-]c1ccnc(C(=O)O)n1 | 93.6
[O]C(=O)C(O)C(=O)CO: O=C([O-])C(O)C(=O)CO | 107.8